Heats of reaction (computed, isolated molecules, 298.15 K, machine-learned potential, ±0.02 eV)

reaction: heat of reaction (eV) | Gibbs energy of reaction (eV)
C=Cc1nnn[nH]1 + water, O ⇌ CC(O)c1nnn[nH]1: -0.501 | -0.024
C=CCCPC#N + methane, C ⇌ propene, C=CC + CCPC#N: 0.124 | 0.026